Conformers, calculated (isolated molecules, atoms numbered as in the SMILES, hydrogens last, from a machine-learned potential, ±0.4 kJ/mol)

COC(=O)[C@H]1C[C@](CN)(NC(C)=O)CO1

conformer	shape	energy above the lowest (kJ/mol)
1	C1-O2-C3-O4 1°; O2-C3-C5-C6 92°; C6-C7-C8-N9 -175°; C7-C8-N9-H24 165°; C6-C7-N10-C11 -55°	0.00
2	C1-O2-C3-O4 -3°; O2-C3-C5-C6 169°; C6-C7-C8-N9 -55°; C7-C8-N9-H24 92°; C6-C7-N10-C11 -165°	0.95
3	C1-O2-C3-O4 2°; O2-C3-C5-C6 83°; C6-C7-C8-N9 56°; C7-C8-N9-H24 -154°; C6-C7-N10-C11 61°	6.33
4	C1-O2-C3-O4 0°; O2-C3-C5-C6 -81°; C6-C7-C8-N9 -29°; C7-C8-N9-H24 -69°; C6-C7-N10-C11 72°; hydrogen bond N9-H···O13 2.08 Å	7.99
5	C1-O2-C3-O4 0°; O2-C3-C5-C6 -162°; C6-C7-C8-N9 175°; C7-C8-N9-H24 69°; C6-C7-N10-C11 62°	8.76

COC(=O)[C@H]1C[C@@](CN)(NC(C)=O)CO1

conformer	shape	energy above the lowest (kJ/mol)
1	C1-O2-C3-O4 -7°; O2-C3-C5-C6 -119°; C6-C7-C8-N9 173°; C7-C8-N9-H24 75°; C6-C7-N10-C11 55°	0.00
2	C1-O2-C3-O4 -3°; O2-C3-C5-C6 157°; C6-C7-C8-N9 63°; C7-C8-N9-H24 -58°; C6-C7-N10-C11 169°; hydrogen bond N10-H···O4 2.06 Å	3.98
3	C1-O2-C3-O4 -3°; O2-C3-C5-C6 156°; C6-C7-C8-N9 63°; C7-C8-N9-H24 -58°; C6-C7-N10-C11 170°; hydrogen bond N10-H···O4 2.06 Å	4.12
4	C1-O2-C3-O4 2°; O2-C3-C5-C6 84°; C6-C7-C8-N9 -176°; C7-C8-N9-H24 60°; C6-C7-N10-C11 -60°	5.12
5	C1-O2-C3-O4 -2°; O2-C3-C5-C6 152°; C6-C7-C8-N9 -142°; C7-C8-N9-H24 -69°; C6-C7-N10-C11 178°; hydrogen bond N9-H···O13 2.04 Å; hydrogen bond N10-H···O4 2.01 Å	5.50

COc1cccc([N+](=O)[O-])c1C(C)C

conformer	shape	energy above the lowest (kJ/mol)
1	C1-O2-C3-C4 1°; C6-C7-N8-O9 125°; C7-C11-C12-C13 114°	0.00
2	C1-O2-C3-C4 1°; C6-C7-N8-O9 -59°; C7-C11-C12-C13 -36°	2.95

C=Cc1[nH]ccc1Cl

conformer	shape	energy above the lowest (kJ/mol)
1	C1-C2-C3-N4 0°	0.00
2	C1-C2-C3-N4 180°	5.64

CO[C@]1(S(N)(=O)=O)CCCNCN1

conformer	shape	energy above the lowest (kJ/mol)
1	C1-O2-C3-S4 -89°; O2-C3-S4-N5 -54°; C3-S4-N5-H17 94°	0.00
2	C1-O2-C3-S4 179°; O2-C3-S4-N5 53°; C3-S4-N5-H17 151°; hydrogen bond N11-H···O6 2.28 Å	6.69
3	C1-O2-C3-S4 168°; O2-C3-S4-N5 48°; C3-S4-N5-H17 -56°	9.38
4	C1-O2-C3-S4 175°; O2-C3-S4-N5 42°; C3-S4-N5-H17 -52°; hydrogen bond N11-H···O6 2.28 Å	9.97
5	C1-O2-C3-S4 175°; O2-C3-S4-N5 179°; C3-S4-N5-H17 -118°	16.74

N/C=N\OC(=O)Cc1ccco1

conformer	shape	energy above the lowest (kJ/mol)
1	H13-N1-C2-N3 -166°; C2-N3-O4-C5 180°; N3-O4-C5-O6 -180°; O4-C5-C7-C8 -179°; C5-C7-C8-C9 -3°	0.00
2	H13-N1-C2-N3 13°; C2-N3-O4-C5 -170°; N3-O4-C5-O6 0°; O4-C5-C7-C8 -26°; C5-C7-C8-C9 107°	0.65
3	H13-N1-C2-N3 163°; C2-N3-O4-C5 -157°; N3-O4-C5-O6 0°; O4-C5-C7-C8 -63°; C5-C7-C8-C9 -102°	1.51
4	H13-N1-C2-N3 -165°; C2-N3-O4-C5 171°; N3-O4-C5-O6 175°; O4-C5-C7-C8 -75°; C5-C7-C8-C9 112°	2.56
5	H13-N1-C2-N3 -166°; C2-N3-O4-C5 -175°; N3-O4-C5-O6 -174°; O4-C5-C7-C8 75°; C5-C7-C8-C9 -107°	2.57